Calculated conformers (gas phase, atoms numbered as in the SMILES, hydrogens last, ±0.4 kJ/mol):

**OCC/C=N\COc1ccccc1**

| conformer | shape | energy above the lowest (kJ/mol) |
| --- | --- | --- |
| 1 | H14-O1-C2-C3 -177°; O1-C2-C3-C4 64°; C2-C3-C4-N5 -162°; C4-N5-C6-O7 -34°; N5-C6-O7-C8 -70° | 0.00 |
| 2 | H14-O1-C2-C3 175°; O1-C2-C3-C4 -67°; C2-C3-C4-N5 -161°; C4-N5-C6-O7 -26°; N5-C6-O7-C8 -73° | 1.23 |
| 3 | H14-O1-C2-C3 -67°; O1-C2-C3-C4 65°; C2-C3-C4-N5 -111°; C4-N5-C6-O7 -60°; N5-C6-O7-C8 -74° | 2.35 |

**OCC/C=N/Cc1ccc(C(F)(F)F)cc1**

| conformer | shape | energy above the lowest (kJ/mol) |
| --- | --- | --- |
| 1 | H17-O1-C2-C3 -67°; O1-C2-C3-C4 62°; C2-C3-C4-N5 -5°; C4-N5-C6-C7 121°; N5-C6-C7-C8 -26°; hydrogen bond O1-H···N5 2.14 Å | 0.00 |
| 2 | H17-O1-C2-C3 -63°; O1-C2-C3-C4 63°; C2-C3-C4-N5 -8°; C4-N5-C6-C7 -122°; N5-C6-C7-C8 -48°; hydrogen bond O1-H···N5 2.12 Å | 0.82 |
| 3 | H17-O1-C2-C3 62°; O1-C2-C3-C4 -63°; C2-C3-C4-N5 6°; C4-N5-C6-C7 -123°; N5-C6-C7-C8 -57°; hydrogen bond O1-H···N5 2.13 Å | 1.07 |
| 4 | H17-O1-C2-C3 -62°; O1-C2-C3-C4 62°; C2-C3-C4-N5 -5°; C4-N5-C6-C7 124°; N5-C6-C7-C8 48°; hydrogen bond O1-H···N5 2.13 Å | 1.15 |
| 5 | H17-O1-C2-C3 63°; O1-C2-C3-C4 -62°; C2-C3-C4-N5 9°; C4-N5-C6-C7 -59°; N5-C6-C7-C8 -51°; hydrogen bond O1-H···N5 2.09 Å | 10.33 |

**OCC/C=N\Cc1ccc(C(F)(F)F)cc1**

| conformer | shape | energy above the lowest (kJ/mol) |
| --- | --- | --- |
| 1 | H17-O1-C2-C3 -70°; O1-C2-C3-C4 64°; C2-C3-C4-N5 -101°; C4-N5-C6-C7 163°; N5-C6-C7-C8 26° | 0.00 |
| 2 | H17-O1-C2-C3 -68°; O1-C2-C3-C4 64°; C2-C3-C4-N5 -102°; C4-N5-C6-C7 -84°; N5-C6-C7-C8 -37° | 1.15 |
| 3 | H17-O1-C2-C3 173°; O1-C2-C3-C4 -63°; C2-C3-C4-N5 -105°; C4-N5-C6-C7 75°; N5-C6-C7-C8 47° | 2.88 |
| 4 | H17-O1-C2-C3 -77°; O1-C2-C3-C4 -176°; C2-C3-C4-N5 -106°; C4-N5-C6-C7 73°; N5-C6-C7-C8 -133° | 3.84 |
| 5 | H17-O1-C2-C3 -180°; O1-C2-C3-C4 -178°; C2-C3-C4-N5 -96°; C4-N5-C6-C7 162°; N5-C6-C7-C8 17° | 4.86 |

**OCCC/N=C\C1CC1**

| conformer | shape | energy above the lowest (kJ/mol) |
| --- | --- | --- |
| 1 | H10-O1-C2-C3 -44°; O1-C2-C3-C4 73°; C2-C3-C4-N5 -56°; C3-C4-N5-C6 -167°; N5-C6-C7-C8 -147°; hydrogen bond O1-H···N5 1.99 Å | 0.00 |
| 2 | H10-O1-C2-C3 -46°; O1-C2-C3-C4 72°; C2-C3-C4-N5 -57°; C3-C4-N5-C6 -151°; N5-C6-C7-C8 -149°; hydrogen bond O1-H···N5 1.99 Å | 0.21 |
| 3 | H10-O1-C2-C3 -46°; O1-C2-C3-C4 71°; C2-C3-C4-N5 -59°; C3-C4-N5-C6 -136°; N5-C6-C7-C8 -151°; hydrogen bond O1-H···N5 1.99 Å | 0.70 |
| 4 | H10-O1-C2-C3 66°; O1-C2-C3-C4 62°; C2-C3-C4-N5 72°; C3-C4-N5-C6 -101°; N5-C6-C7-C8 -144° | 7.36 |
| 5 | H10-O1-C2-C3 -171°; O1-C2-C3-C4 65°; C2-C3-C4-N5 65°; C3-C4-N5-C6 177°; N5-C6-C7-C8 -143° | 10.40 |